Enthalpies of homolysis (calculated, isolated molecules, 298.15 K, machine-learned potential, ±0.02 eV):

C#CC(C)CCCN

bond: radicals formed | enthalpy of homolysis (eV)
- C-C: [C]#C + C[CH]CCCN | 5.375
- C-C: C#C[CH]CCCN + methyl radical, [CH3] | 3.403
- C-C: C#C[CH]C + [CH2]CCN | 3.365
- C-C: C#CC([CH2])C + [CH2]CN | 3.934
- C-C: C#CC(C)C[CH2] + [CH2]N | 3.555
- C-N: C#CC(C)CC[CH2] + amino radical, [NH2] | 3.704
- C-H: [C]#CC(C)CCCN + hydrogen atom, [H] | 5.765
- C-H: C#C[C](C)CCCN + hydrogen atom, [H] | 3.782
- C-H: C#CC([CH2])CCCN + hydrogen atom, [H] | 4.442
- C-H: C#CC(C)[CH]CCN + hydrogen atom, [H] | 4.322
- C-H: C#CC(C)C[CH]CN + hydrogen atom, [H] | 4.310
- C-H: C#CC(C)CC[CH]N + hydrogen atom, [H] | 3.991
- N-H: C#CC(C)CCC[NH] + hydrogen atom, [H] | 4.296

CP(C)c1cc[nH]n1

- C-P: methyl radical, [CH3] + C[P]c1cc[nH]n1 | 3.058
- C-P: C[P]C + [c]1cc[nH]n1 | 3.940
- C-H: [CH2]P(C)c1cc[nH]n1 + hydrogen atom, [H] | 4.279
- C-H: CP(C)c1[c]c[nH]n1 + hydrogen atom, [H] | 5.241
- C-H: CP(C)c1c[c][nH]n1 + hydrogen atom, [H] | 5.178
- N-H: CP(C)C1=N[N]C=C1 + hydrogen atom, [H] | 4.430